Calculated deprotonation enthalpies (isolated molecules, 298.15 K, machine-learned potential, ±0.02 eV)

**CC(=O)c1ccnnn1**

| ion formed | atom | deprotonation enthalpy (eV) |
| --- | --- | --- |
| [CH2-]C(=O)c1ccnnn1 | C | 15.134 |

**CC(=O)c1ccsn1**

| ion formed | atom | deprotonation enthalpy (eV) |
| --- | --- | --- |
| [CH2-]C(=O)c1ccsn1 | C | 15.639 |

**CC(=O)c1cncnn1**

| ion formed | atom | deprotonation enthalpy (eV) |
| --- | --- | --- |
| [CH2-]C(=O)c1cncnn1 | C | 15.244 |

**CC(=O)c1cnn[nH]1**

| ion formed | atom | deprotonation enthalpy (eV) |
| --- | --- | --- |
| CC(=O)c1cnn[n-]1 | N | 14.313 |
| [CH2-]C(=O)c1cnn[nH]1 | C | 15.125 |